Proton affinities (calculated, gas phase, 298.15 K, ±0.6 kcal/mol):

NNC1COc2nn(CC=NO)nc2C1

| ion formed | atom | proton affinity (kcal/mol) |
| --- | --- | --- |
| NNC1COc2[nH+]n(CC=NO)nc2C1 | N | 221.5 |
| NNC1COc2nn(CC=NO)[nH+]c2C1 | N | 219.5 |
| N[NH2+]C1COc2nn(CC=NO)nc2C1 | N | 217.5 |
| [NH3+]NC1COc2nn(CC=NO)nc2C1 | N | 214.3 |
| NNC1COc2nn(CC=[NH+]O)nc2C1 | N | 212.2 |

C=CCOC(=O)COC(C)=O

| ion formed | atom | proton affinity (kcal/mol) |
| --- | --- | --- |
| C=CCOC(=[OH+])COC(C)=O | O | 205.9 |
| C=CCOC(=O)COC(C)=[OH+] | O | 203.8 |

Cc1ccc(S(=O)(=O)Nc2nnccc2C)c(C)c1

| ion formed | atom | proton affinity (kcal/mol) |
| --- | --- | --- |
| Cc1ccc(S(=O)(=O)Nc2[nH+]nccc2C)c(C)c1 | N | 230.5 |
| Cc1ccc(S(=O)(=O)Nc2n[nH+]ccc2C)c(C)c1 | N | 225.2 |